Computed conformers of CS(=O)(=O)[C@H]1C(=O)N[C@@H]1OC(F)(F)F (gas phase, atoms numbered as in the SMILES, hydrogens last, ±0.4 kJ/mol):

conformer: shape | ΔE (kJ/mol)
- 1: C1-S2-C5-C6 65°; N8-C9-O10-C11 90°; C9-O10-C11-F12 -174° | 0.0
- 2: C1-S2-C5-C6 66°; N8-C9-O10-C11 166°; C9-O10-C11-F12 57° | 3.7
- 3: C1-S2-C5-C6 65°; N8-C9-O10-C11 -33°; C9-O10-C11-F12 72° | 9.2
- 4: C1-S2-C5-C6 -170°; N8-C9-O10-C11 91°; C9-O10-C11-F12 -174° | 13.7